**Enthalpies of isomers, calculated (gas phase, 298.15 K)**

C7H11NO2 (±0.5 kcal/mol)

| isomer | enthalpy above the lowest of these (kcal/mol) |
| --- | --- |
| NC(=O)[C@H]1CC[C@@H](C=O)C1 | 0.0 |
| CC#CN(C(=O)O)C(C)C | 32.6 |
| C=C(C)[C@H]1CN1C(=O)OC | 42.1 |
| O/N=C/[C@]12COCC[C@H]1C2 | 76.4 |
| C=C[C@H]1CC[C@H]([N+](=O)[O-])C1 | 80.7 |

C13H22O2S (±0.7 kcal/mol)

| isomer | enthalpy above the lowest of these (kcal/mol) |
| --- | --- |
| C1CCCC(S[C@H]2C[C@@H]3CCO[C@@H]3O2)CC1 | 0.0 |
| C(=C\[C@H]1COCCCS1)/C[C@@H]1CCCOC1 | 22.6 |
| CC(C)[C@]12C[C@@H](O)[C@H]1[C@]1(CO)SCCC[C@@H]12 | 22.6 |
| C#C[C@H]1CCC[C@@H](C(C)(C)CS(C)(=O)=O)C1 | 27.9 |

C6H11NO4S (±0.2 kcal/mol)

| isomer | enthalpy above the lowest of these (kcal/mol) |
| --- | --- |
| CS(=O)(=O)[C@H]1CO[C@@H](N)[C@@H]1C=O | 0.0 |
| CS(=O)(=O)[C@H]1CO[C@H](N)[C@@H]1C=O | 1.7 |
| CS(=O)(=O)[C@H]1CO[C@@H](N)[C@H]1C=O | 3.3 |
| CS(=O)(=O)[C@H]1CO[C@H](N)[C@H]1C=O | 3.6 |

C7H13NO3S2 (±0.2 kcal/mol)

| isomer | enthalpy above the lowest of these (kcal/mol) |
| --- | --- |
| CS(=O)(=O)[C@H]1CCSC[C@H]1NC=O | 0.0 |
| CS(=O)(=O)[C@H]1CCSC[C@@H]1NC=O | 0.3 |

C18H34N2OS (±0.3 kcal/mol)

| isomer | enthalpy above the lowest of these (kcal/mol) |
| --- | --- |
| NN(CCC[C@H]1CCCCCO1)[C@]12CCCCC[C@H]1[C@@H](S)C2 | 0.0 |
| NN(CCC[C@H]1CCCCCO1)[C@]12CCCCC[C@@H]1[C@@H](S)C2 | 2.9 |
| NN(CCC[C@H]1CCCCCO1)[C@]12CCCCC[C@@H]1[C@H](S)C2 | 3.4 |
| NN(CCC[C@H]1CCCCCO1)[C@@]12CCCCC[C@H]1[C@@H](S)C2 | 5.5 |

C12H17NO2 (±0.7 kcal/mol)

| isomer | enthalpy above the lowest of these (kcal/mol) |
| --- | --- |
| CC(C)(C)c1cccc(C(=O)NCO)c1 | 0.0 |
| OCN1CCO[C@H](Cc2ccccc2)C1 | 31.0 |
| O=C(Cc1ccoc1)[C@H]1CCCCNC1 | 42.1 |
| COc1ccc([C@H](CC(C)C)N=O)cc1 | 74.0 |
| C=C[C@H](OC/C=C/c1ccco1)N(C)C | 76.6 |